Enthalpies of isomers, calculated (gas phase, 298.15 K)

C10H15NO3 (±3 kJ/mol)

isomer,ΔH relative to the lowest isomer listed (kJ/mol)
C#C[C@H]1C[C@H](CCCO)O[C@H](C=O)N1,93.3
C#C[C@H](O)[C@@H]1CCC[C@H](C(=O)OC)N1,0.0

C8H9FN2 (±0.9 kJ/mol)

isomer,ΔH relative to the lowest isomer listed (kJ/mol)
C/N=C(/CF)c1ccncc1,0.0
C/N=C(\CF)c1ccncc1,3.5

C14H17F3O (±1.2 kJ/mol)

isomer,ΔH relative to the lowest isomer listed (kJ/mol)
CC(C)(C)/C=C(/O)Cc1ccc(C(F)(F)F)cc1,10.5
CC(C)(C)/C=C(\O)Cc1ccc(C(F)(F)F)cc1,0.0